Tautomeric equilibria, computed (gas phase, 298.15 K, ±2 to 4 kJ/mol)

{"tautomer_a": "CN(C)c1cccc(NC(=O)Nc2ccccc2)c1", "tautomer_b": "CN(C)c1cccc(NC(O)=Nc2ccccc2)c1", "delta_h_a_to_b_kj_per_mol": 52, "delta_g_a_to_b_kj_per_mol": 53}
{"tautomer_a": "CN(C)c1cccc(NC(=O)Nc2ccccc2)c1", "tautomer_b": "CN(C)c1cccc(N=C(O)Nc2ccccc2)c1", "delta_h_a_to_b_kj_per_mol": 53, "delta_g_a_to_b_kj_per_mol": 54}
{"tautomer_a": "CN(C)c1cccc(OCN)c1C(=O)OCC(=O)C1CCCCC1", "tautomer_b": "CN(C)c1cccc(OCN)c1C(=O)OCC(O)=C1CCCCC1", "delta_h_a_to_b_kj_per_mol": 62, "delta_g_a_to_b_kj_per_mol": 62}
{"tautomer_a": "CN(C)c1cccc(OCN)c1C(=O)OCC(=O)C1CCCCC1", "tautomer_b": "CN(C)c1cccc(OCN)c1C(=O)OC=C(O)C1CCCCC1", "delta_h_a_to_b_kj_per_mol": 57, "delta_g_a_to_b_kj_per_mol": 55}
{"tautomer_a": "CN(C)c1cccc2nc(CC3CCCC3)ncc12", "tautomer_b": "CN(C)c1cccc2c1=CNC(=CC1CCCC1)N=2", "delta_h_a_to_b_kj_per_mol": 127, "delta_g_a_to_b_kj_per_mol": 125}
{"tautomer_a": "CN(C)c1cccc2nc(CC3CCCC3)ncc12", "tautomer_b": "CN(C)c1cccc2c1C=NC(=CC1CCCC1)N2", "delta_h_a_to_b_kj_per_mol": 72, "delta_g_a_to_b_kj_per_mol": 69}
{"tautomer_a": "CN(C)c1ccnc(NO)n1", "tautomer_b": "CN(C)c1ccnc(=NO)[nH]1", "delta_h_a_to_b_kj_per_mol": 54, "delta_g_a_to_b_kj_per_mol": 55}
{"tautomer_a": "CN(C)c1ccnc(NO)n1", "tautomer_b": "CN(C)c1cc[nH]c(=NO)n1", "delta_h_a_to_b_kj_per_mol": 31, "delta_g_a_to_b_kj_per_mol": 31}